**Electron affinities of radicals (calculated, isolated molecules, 298.15 K, ±0.02 eV)**

radical,anion,electron affinity (eV)
[CH2]C(=O)CC=CCBr,[CH2-]C(=O)CC=CCBr,2.244
[CH2]C(=O)C=CCBr,[CH2-]C(=O)C=CCBr,2.315
CC(=O)[N]C=CCBr,CC(=O)[N-]C=CCBr,2.844